# Computed isomers (gas phase, 298.15 K, machine-learned potential, ±0.9 kJ/mol)

## C13H16OS

isomer	enthalpy above the lowest of these (kJ/mol)
C=CC[C@H](C=C)OC/C=C/c1cccs1	0
C=CC[C@H](C=C)OC/C=C\c1cccs1	5

## C7H12O3

isomer	enthalpy above the lowest of these (kJ/mol)
C=CO[C@H](/C=C/OC)OC	0
C=CO[C@H](/C=C\OC)OC	9